# Conformers, computed (isolated molecules, atoms numbered as in the SMILES, hydrogens last, ±0.4 kJ/mol)

## C=C[C@H](O)CC(=O)CC(=O)OC

conformer: shape, relative energy (kJ/mol)
1: C1-C2-C3-O4 1°; C2-C3-O4-H17 175°; C2-C3-C5-C6 -176°; C3-C5-C6-O7 -10°; C5-C6-C8-C9 171°; hydrogen bond O4-H···O7 2.09 Å, 0.0
2: C1-C2-C3-O4 1°; C2-C3-O4-H17 177°; C2-C3-C5-C6 -175°; C3-C5-C6-O7 -14°; C5-C6-C8-C9 61°; hydrogen bond O4-H···O7 2.08 Å, 1.2
3: C1-C2-C3-O4 2°; C2-C3-O4-H17 176°; C2-C3-C5-C6 -175°; C3-C5-C6-O7 -13°; C5-C6-C8-C9 -87°; hydrogen bond O4-H···O7 2.08 Å, 1.4
4: C1-C2-C3-O4 -121°; C2-C3-O4-H17 57°; C2-C3-C5-C6 -179°; C3-C5-C6-O7 74°; C5-C6-C8-C9 -65°, 3.2
5: C1-C2-C3-O4 5°; C2-C3-O4-H17 -85°; C2-C3-C5-C6 62°; C3-C5-C6-O7 57°; C5-C6-C8-C9 -62°; hydrogen bond O4-H···O7 1.98 Å, 3.3

## C=C[C@H](O)CC(=O)C[C@H]1CO1

1: C1-C2-C3-O4 1°; C2-C3-O4-H16 175°; C2-C3-C5-C6 -176°; C3-C5-C6-O7 -9°; C5-C6-C8-C9 -95°; hydrogen bond O4-H···O7 2.10 Å, 0.0
2: C1-C2-C3-O4 3°; C2-C3-O4-H16 174°; C2-C3-C5-C6 -176°; C3-C5-C6-O7 -7°; C5-C6-C8-C9 -179°; hydrogen bond O4-H···O7 2.10 Å, 2.6
3: C1-C2-C3-O4 1°; C2-C3-O4-H16 172°; C2-C3-C5-C6 -179°; C3-C5-C6-O7 0°; C5-C6-C8-C9 -28°; hydrogen bond O4-H···O7 2.11 Å, 3.6
4: C1-C2-C3-O4 -132°; C2-C3-O4-H16 177°; C2-C3-C5-C6 -179°; C3-C5-C6-O7 -9°; C5-C6-C8-C9 178°; hydrogen bond O4-H···O7 2.08 Å, 4.8
5: C1-C2-C3-O4 0°; C2-C3-O4-H16 -73°; C2-C3-C5-C6 65°; C3-C5-C6-O7 31°; C5-C6-C8-C9 -173°; hydrogen bond O4-H···O7 1.99 Å, 6.5

## C=C[C@H](O)CC(=O)C[C@@H]1CO1

1: C1-C2-C3-O4 1°; C2-C3-O4-H16 175°; C2-C3-C5-C6 -176°; C3-C5-C6-O7 -7°; C5-C6-C8-C9 -85°; hydrogen bond O4-H···O7 2.10 Å, 0.0
2: C1-C2-C3-O4 -5°; C2-C3-O4-H16 -47°; C2-C3-C5-C6 61°; C3-C5-C6-O7 -102°; C5-C6-C8-C9 -121°; hydrogen bond O4-H···O11 1.91 Å, 2.9
3: C1-C2-C3-O4 -130°; C2-C3-O4-H16 177°; C2-C3-C5-C6 -180°; C3-C5-C6-O7 -7°; C5-C6-C8-C9 -85°; hydrogen bond O4-H···O7 2.09 Å, 3.0
4: C1-C2-C3-O4 2°; C2-C3-O4-H16 174°; C2-C3-C5-C6 -177°; C3-C5-C6-O7 -6°; C5-C6-C8-C9 97°; hydrogen bond O4-H···O7 2.10 Å, 3.8
5: C1-C2-C3-O4 -132°; C2-C3-O4-H16 175°; C2-C3-C5-C6 -179°; C3-C5-C6-O7 -4°; C5-C6-C8-C9 -178°; hydrogen bond O4-H···O7 2.11 Å, 5.0

## C=C[C@H](O)CC(=O)CCC(C)=O

1: C1-C2-C3-O4 0°; C2-C3-O4-H17 174°; C2-C3-C5-C6 -177°; C3-C5-C6-O7 -4°; C5-C6-C8-C9 -143°; hydrogen bond O4-H···O7 2.10 Å, 0.0
2: C1-C2-C3-O4 135°; C2-C3-O4-H17 -53°; C2-C3-C5-C6 70°; C3-C5-C6-O7 -98°; C5-C6-C8-C9 -156°; hydrogen bond O4-H···O12 1.93 Å, 3.7
3: C1-C2-C3-O4 -130°; C2-C3-O4-H17 -179°; C2-C3-C5-C6 -178°; C3-C5-C6-O7 -13°; C5-C6-C8-C9 163°; hydrogen bond O4-H···O7 2.06 Å, 3.7
4: C1-C2-C3-O4 134°; C2-C3-O4-H17 169°; C2-C3-C5-C6 179°; C3-C5-C6-O7 2°; C5-C6-C8-C9 -144°; hydrogen bond O4-H···O7 2.12 Å, 4.4
5: C1-C2-C3-O4 0°; C2-C3-O4-H17 174°; C2-C3-C5-C6 -177°; C3-C5-C6-O7 -6°; C5-C6-C8-C9 179°; hydrogen bond O4-H···O7 2.09 Å, 7.1

## C=C[C@H](O)CC(=O)CCc1ccccc1

1: C1-C2-C3-O4 -137°; C2-C3-O4-H20 179°; C2-C3-C5-C6 -178°; C3-C5-C6-O7 -14°; C5-C6-C8-C9 -105°; hydrogen bond O4-H···O7 2.05 Å, 0.0
2: C1-C2-C3-O4 2°; C2-C3-O4-H20 175°; C2-C3-C5-C6 -177°; C3-C5-C6-O7 -7°; C5-C6-C8-C9 -179°; hydrogen bond O4-H···O7 2.08 Å, 2.1
3: C1-C2-C3-O4 -121°; C2-C3-O4-H20 -65°; C2-C3-C5-C6 68°; C3-C5-C6-O7 4°; C5-C6-C8-C9 111°; hydrogen bond O4-H···O7 2.09 Å, 4.7
4: C1-C2-C3-O4 133°; C2-C3-O4-H20 171°; C2-C3-C5-C6 -179°; C3-C5-C6-O7 -6°; C5-C6-C8-C9 177°; hydrogen bond O4-H···O7 2.07 Å, 6.4
5: C1-C2-C3-O4 -124°; C2-C3-O4-H20 -67°; C2-C3-C5-C6 63°; C3-C5-C6-O7 17°; C5-C6-C8-C9 -175°; hydrogen bond O4-H···O7 2.06 Å, 7.3

## C=C[C@H](O)CC(=O)COC(C)=O

1: C1-C2-C3-O4 -5°; C2-C3-O4-H17 -52°; C2-C3-C5-C6 67°; C3-C5-C6-O7 -86°; C5-C6-C8-O9 -162°; hydrogen bond O4-H···O12 1.96 Å, 0.0
2: C1-C2-C3-O4 2°; C2-C3-O4-H17 178°; C2-C3-C5-C6 -175°; C3-C5-C6-O7 -15°; C5-C6-C8-O9 171°; hydrogen bond O4-H···O7 2.08 Å, 2.3
3: C1-C2-C3-O4 -122°; C2-C3-O4-H17 -80°; C2-C3-C5-C6 59°; C3-C5-C6-O7 58°; C5-C6-C8-O9 178°; hydrogen bond O4-H···O7 2.05 Å, 6.3
4: C1-C2-C3-O4 1°; C2-C3-O4-H17 172°; C2-C3-C5-C6 -178°; C3-C5-C6-O7 -1°; C5-C6-C8-O9 -19°; hydrogen bond O4-H···O7 2.13 Å, 7.9
5: C1-C2-C3-O4 0°; C2-C3-O4-H17 173°; C2-C3-C5-C6 -176°; C3-C5-C6-O7 -6°; C5-C6-C8-O9 178°; hydrogen bond O4-H···O7 2.12 Å, 11.8